Isomers (calculated, isolated molecules, 298.15 K):

C9H14O2S (±0.5 kcal/mol)

isomer: enthalpy above the lowest of these (kcal/mol)
C=C[C@@H](CC(=O)O)C[C@H](S)C=C: 0.0
C=C[C@H](C[C@H](C=C)C(=O)O)SC: 1.8
C=C[C@@H](S)C[C@H](C=C)OC(C)=O: 5.9

C9H14Si (±0.2 kcal/mol)

C#C/C=C/C(=C)[Si](C)(C)C: 0.0
C#C/C=C\C(=C)[Si](C)(C)C: 2.4

C17H25F2NO4 (±0.3 kcal/mol)

C=C[C@@H]1CC[C@@]2(N(C(C)=O)C(=O)OC)C[C@@H](O)CC[C@H]2[C@H]1C(F)F: 0.0
C=C[C@@H]1CC[C@@]2(N(C(C)=O)C(=O)OC)C[C@@H](O)CC[C@H]2[C@@H]1C(F)F: 5.7
C=C[C@@H]1CC[C@@]2(N(C(C)=O)C(=O)OC)C[C@H](O)CC[C@@H]2[C@H]1C(F)F: 7.2
C=C[C@@H]1CC[C@@]2(N(C(C)=O)C(=O)OC)C[C@H](O)CC[C@@H]2[C@@H]1C(F)F: 11.0